Geometry of CS(=O)(=O)[C@@H]1[C@@H]2CO[C@H]([C@H](O)c3ccccn3)C[C@@H]2CC[C@@H]1O, C16H23NO5S, computed (gas phase, Å, at the energy minimum)

46
CS(=O)(=O)[C@@H]1[C@@H]2CO[C@H]([C@H](O)c3ccccn3)C[C@@H]2CC[C@@H]1O C16H23NO5S
H -1.951 -1.789 1.843
H 0.993 -0.044 1.613
N 3.979 -1.007 -2.133
C 4.522 -1.682 -3.152
H -1.809 1.754 -0.344
S -3.766 0.007 0.925
H -5.060 1.449 2.272
H -4.561 -0.035 3.156
C -0.923 -0.148 -0.569
O -4.202 0.689 -0.258
H 3.987 0.082 -0.577
C -1.293 1.045 0.308
H 1.502 1.459 2.335
H 1.880 2.365 0.040
H -5.842 -0.116 1.920
H -2.311 -0.117 3.461
H 0.469 2.836 -0.905
H -0.421 -0.919 0.016
O 3.183 0.390 -0.126
H -0.659 1.632 3.550
H 4.256 -2.911 -4.886
H 0.744 -1.662 -2.740
O -3.606 -1.428 0.892
H 1.605 -0.915 -0.159
H 5.602 -1.651 -3.219
C 1.120 0.865 -1.291
H 1.763 -2.926 -4.637
C -1.593 -0.060 2.634
C 1.813 -1.698 -2.881
H 0.108 0.085 3.904
C 3.770 -2.384 -4.078
O -1.192 -1.359 2.255
O -0.121 0.275 -1.666
C -0.023 1.720 0.848
C -4.917 0.374 2.215
C 0.911 2.026 -0.321
C -2.231 0.740 1.485
C 2.386 -2.390 -3.935
H -1.811 -0.589 -1.019
C 0.629 0.916 1.973
C 2.652 -1.012 -2.001
C -0.352 0.678 3.113
H 1.516 1.282 -2.220
H -0.324 2.682 1.282
C 2.122 -0.214 -0.822
H -2.547 1.705 1.898

Rotational constants (GHz): 0.512, 0.132, 0.120